Conformers, calculated (gas phase, atoms numbered as in the SMILES, hydrogens last, from a machine-learned potential, ±0.004 eV)

C=C/C=C\COC(F)(F)F:

conformer	shape	energy above the lowest (eV)
1	C1-C2-C3-C4 -178°; C3-C4-C5-O6 -126°; C4-C5-O6-C7 -180°; C5-O6-C7-F8 59°	0.000
2	C1-C2-C3-C4 179°; C3-C4-C5-O6 120°; C4-C5-O6-C7 -96°; C5-O6-C7-F8 56°	0.023
3	C1-C2-C3-C4 177°; C3-C4-C5-O6 121°; C4-C5-O6-C7 100°; C5-O6-C7-F8 63°	0.029
4	C1-C2-C3-C4 180°; C3-C4-C5-O6 1°; C4-C5-O6-C7 -179°; C5-O6-C7-F8 60°	0.073
5	C1-C2-C3-C4 -39°; C3-C4-C5-O6 -144°; C4-C5-O6-C7 -175°; C5-O6-C7-F8 -179°	0.086

N#C/C=C/[C@H](O)Br:

conformer	shape	energy above the lowest (eV)
1	C3-C4-C5-O6 3°; C4-C5-O6-H11 179°	0.000
2	C3-C4-C5-O6 -132°; C4-C5-O6-H11 -179°	0.048
3	C3-C4-C5-O6 138°; C4-C5-O6-H11 173°	0.094
4	C3-C4-C5-O6 -127°; C4-C5-O6-H11 61°	0.205

C=C(C)C/C(CC(=O)O)=N/O:

conformer	shape	energy above the lowest (eV)
1	C1-C2-C4-C5 -109°; C2-C4-C5-C6 63°; C4-C5-C6-C7 -112°; C5-C6-C7-O8 23°; C6-C7-O9-H21 -178°	0.000
2	C1-C2-C4-C5 114°; C2-C4-C5-C6 -64°; C4-C5-C6-C7 -87°; C5-C6-C7-O8 15°; C6-C7-O9-H21 -178°	0.015
3	C1-C2-C4-C5 115°; C2-C4-C5-C6 -62°; C4-C5-C6-C7 -108°; C5-C6-C7-O8 -147°; C6-C7-O9-H21 178°	0.037
4	C1-C2-C4-C5 -18°; C2-C4-C5-C6 -69°; C4-C5-C6-C7 -87°; C5-C6-C7-O8 14°; C6-C7-O9-H21 -178°	0.047
5	C1-C2-C4-C5 111°; C2-C4-C5-C6 -63°; C4-C5-C6-C7 -54°; C5-C6-C7-O8 130°; C6-C7-O9-H21 -178°	0.062

CSC(=O)COc1ccccc1:

conformer	shape	energy above the lowest (eV)
1	C1-S2-C3-O4 0°; S2-C3-C5-O6 -22°; C3-C5-O6-C7 -77°; C5-O6-C7-C8 3°	0.000
2	C1-S2-C3-O4 1°; S2-C3-C5-O6 -4°; C3-C5-O6-C7 175°; C5-O6-C7-C8 -177°	0.024
3	C1-S2-C3-O4 -4°; S2-C3-C5-O6 163°; C3-C5-O6-C7 -72°; C5-O6-C7-C8 -1°	0.071